Conformers of O=CN1CS[C@@H](C(=O)Nc2ccn[nH]2)[C@H]1O[C@@H]1CCCNC1 (computed, gas phase, atoms numbered as in the SMILES, hydrogens last, ±0.1 kcal/mol):

conformer  shape                                                                                                                                                      relative energy (kcal/mol)
1          O1-C2-N3-C4 172°; S5-C6-C7-O8 -167°; C6-C7-N9-C10 170°; C7-N9-C10-C11 -174°; C6-C15-O16-C17 -138°; O16 on C17 equatorial; hydrogen bond N14-H···O8 2.08 Å  0.00
2          O1-C2-N3-C4 -10°; S5-C6-C7-O8 -167°; C6-C7-N9-C10 174°; C7-N9-C10-C11 -173°; C6-C15-O16-C17 -162°; hydrogen bond N14-H···O8 2.10 Å                         3.30
3          O1-C2-N3-C4 -9°; S5-C6-C7-O8 -107°; C6-C7-N9-C10 176°; C7-N9-C10-C11 -173°; C6-C15-O16-C17 -106°; O16 on C17 axial; hydrogen bond N14-H···O8 2.09 Å        3.97
4          O1-C2-N3-C4 -17°; S5-C6-C7-O8 47°; C6-C7-N9-C10 -177°; C7-N9-C10-C11 175°; C6-C15-O16-C17 95°; O16 on C17 axial; hydrogen bond N14-H···O8 2.08 Å           6.58
5          O1-C2-N3-C4 -11°; S5-C6-C7-O8 -168°; C6-C7-N9-C10 171°; C7-N9-C10-C11 12°; C6-C15-O16-C17 -156°                                                            7.52